## Bonds broken and formed (computed, isolated molecules, 298.15 K, bond dissociation enthalpies in kJ/mol, from a machine-learned potential, ±3 kJ/mol)

N#CCC(C(=O)O)C(=O)NCCN + OO (hydrogen peroxide) -> N#CCC(C(=O)O)C(=O)O + NCCNO: ΔH -89.8 kJ/mol
  broken: C-N in N#CCC(C(=O)O)C(=O)NCCN 422.0, O-O in OO (hydrogen peroxide) 209.5
  formed: C-O in N#CCC(C(=O)O)C(=O)O 459.4, N-O in NCCNO 261.9